# Geometry (calculated, isolated molecules, Å, at the energy minimum)

28
C10H15PS2
H -2.765 -0.427 -2.995
C -0.937 -1.324 -2.329
H -1.324 -2.333 -2.379
H 0.449 2.299 0.606
H 2.274 -1.988 -1.420
C 0.662 2.038 1.642
H 0.002 1.434 4.592
C 1.222 -2.261 -1.453
S 0.984 -1.283 1.397
H 1.603 1.490 1.684
H -0.898 -0.234 0.319
C -0.644 -0.472 1.351
S 0.746 -2.902 0.194
H -1.388 -1.167 1.740
H 1.105 -3.126 -2.109
C 0.374 -1.113 -1.898
H -1.896 1.887 -2.840
C 0.046 1.269 -2.164
C 0.859 0.191 -1.823
H 0.762 2.962 2.211
C -1.750 -0.251 -2.668
H 0.433 2.276 -2.101
H 1.872 0.362 -1.482
C -0.040 0.565 3.936
P -0.754 1.090 2.327
H 0.959 0.141 3.845
C -1.261 1.051 -2.581
H -0.695 -0.173 4.399

Structure: CP(C)CSSCc1ccccc1

39
C19H15BO4
H -5.687 1.619 -1.036
H -3.730 2.678 1.585
H -1.827 3.128 3.089
O 1.423 0.557 -1.743
O -4.900 1.967 -0.610
H -1.384 -0.158 -3.372
H 3.965 -3.482 -2.573
H 2.963 -1.204 -2.581
H 3.050 0.373 1.343
H 2.307 -4.178 1.315
C -2.756 2.256 1.379
C 3.393 -3.135 -1.725
C 1.082 0.610 0.583
H 1.336 -1.904 1.308
B -3.921 1.025 -0.525
C -1.263 -0.008 -1.251
C -1.703 2.508 2.211
H -2.326 1.187 -2.672
H 3.629 -4.962 -0.620
H 2.665 1.758 3.363
O -4.170 -0.204 -1.059
C 1.860 1.599 2.661
C 2.464 -3.527 0.467
H -3.481 -0.857 -0.916
C -0.430 1.946 1.954
H -0.571 1.306 -2.756
C 3.203 -3.968 -0.624
C -2.605 1.417 0.244
C 2.111 -1.411 -0.633
C -0.226 1.152 0.791
H 0.446 2.785 3.732
C 0.633 2.167 2.865
C -1.400 0.616 -2.610
C 1.921 -2.247 0.467
C 1.511 -0.052 -0.691
C -1.352 0.903 -0.053
O -1.146 -1.208 -1.087
C 2.842 -1.863 -1.733
C 2.075 0.809 1.515

Structure: CC(=O)c1c(B(O)O)ccc2cccc(C(=O)c3ccccc3)c12

20
C7H7NO5
H -0.835 2.045 2.757
C -0.752 -1.039 -0.047
H -0.566 -3.917 -2.673
O -0.458 -2.184 -0.727
C 0.384 -3.403 -2.543
C 0.137 -2.051 -1.956
O 1.774 2.299 1.114
C -0.574 2.150 1.703
C 0.796 2.768 1.628
O 0.791 3.968 2.240
H -1.289 2.863 1.289
C 0.090 0.066 0.243
O -1.912 0.255 1.181
H 0.990 -3.995 -1.862
H 1.689 4.316 2.167
H 0.884 -3.292 -3.498
C -0.705 0.838 1.019
H 1.094 0.256 -0.078
N -1.934 -0.952 0.493
O 0.395 -0.993 -2.451

Structure: CC(=O)Oc1cc(CC(=O)O)on1